Calculated geometry (isolated molecules, Å, at the energy minimum):

12
C4H4BrNOS
S -0.3902 -1.3284 1.0861
H -0.4781 -3.4189 0.0331
Br 0.5964 4.1240 -0.0522
N 0.2313 0.2856 -0.9613
H -1.0278 -2.1438 -1.0833
C 0.3336 2.2940 -0.0265
H 0.7089 -2.3691 -0.7810
O 0.4688 1.6552 -1.1912
C -0.2830 -2.4183 -0.3428
C 0.0195 1.4509 0.9816
H -0.1492 1.6804 2.0162
C -0.0303 0.1884 0.3212

Structure: CSc1cc(Br)on1

13
C5H4N2OS
C -0.1122 -1.8079 0.7203
H 0.1351 1.7987 -2.2282
C -0.1631 2.3998 -1.3756
N -0.8270 -1.5734 -0.3584
C -0.1378 -3.1072 1.3158
H 0.0932 3.4408 -1.5510
H -1.2298 2.3082 -1.2003
S 0.7682 1.9267 0.0945
O -0.5730 -0.2413 -0.6605
C 0.6181 -0.6785 1.1599
N -0.1281 -4.1408 1.8345
C 0.2814 0.2717 0.2443
H 1.2750 -0.5967 2.0046

Structure: CSc1cc(C#N)no1